Calculated electron affinities of radicals (isolated molecules, 298.15 K, machine-learned potential, ±0.5 kcal/mol)

{"radical": "CCCN(C)C(=O)CC[NH]", "anion": "CCCN(C)C(=O)CC[NH-]", "electron_affinity_kcal_per_mol": 27.6}
{"radical": "CCCN(C)C(=O)[CH]CN", "anion": "CCCN(C)C(=O)[CH-]CN", "electron_affinity_kcal_per_mol": 38.1}
{"radical": "CCCN(C)C(=O)[CH]C=O", "anion": "CCCN(C)C(=O)[CH-]C=O", "electron_affinity_kcal_per_mol": 60.3}